**Conformers (calculated, isolated molecules, atoms numbered as in the SMILES, hydrogens last, from a machine-learned potential, ±0.004 eV)**

C=C(C)[P@H]CB(O)O:

| conformer | shape | relative energy (eV) |
| --- | --- | --- |
| 1 | C1-C2-P4-C5 -131°; C2-P4-C5-B6 71°; P4-C5-B6-O7 45°; C5-B6-O7-H17 -5°; C5-B6-O8-H18 -180° | 0.000 |
| 2 | C1-C2-P4-C5 -131°; C2-P4-C5-B6 -177°; P4-C5-B6-O7 146°; C5-B6-O7-H17 179°; C5-B6-O8-H18 4° | 0.012 |
| 3 | C1-C2-P4-C5 115°; C2-P4-C5-B6 -44°; P4-C5-B6-O7 105°; C5-B6-O7-H17 -177°; C5-B6-O8-H18 1° | 0.021 |

C=C(C)[P@H]CCC#N:

| conformer | shape | relative energy (eV) |
| --- | --- | --- |
| 1 | C1-C2-P4-C5 110°; C2-P4-C5-C6 -46°; P4-C5-C6-C7 -61° | 0.000 |
| 2 | C1-C2-P4-C5 -126°; C2-P4-C5-C6 71°; P4-C5-C6-C7 180° | 0.021 |
| 3 | C1-C2-P4-C5 -34°; C2-P4-C5-C6 -57°; P4-C5-C6-C7 178° | 0.026 |
| 4 | C1-C2-P4-C5 -69°; C2-P4-C5-C6 -45°; P4-C5-C6-C7 -60° | 0.031 |
| 5 | C1-C2-P4-C5 107°; C2-P4-C5-C6 -47°; P4-C5-C6-C7 83° | 0.053 |

C=C(C)[P@H]COC(C)=O:

| conformer | shape | relative energy (eV) |
| --- | --- | --- |
| 1 | C1-C2-P4-C5 100°; C2-P4-C5-O6 -52°; P4-C5-O6-C7 99°; C5-O6-C7-C8 -173° | 0.000 |
| 2 | C1-C2-P4-C5 118°; C2-P4-C5-O6 -39°; P4-C5-O6-C7 -80°; C5-O6-C7-C8 176° | 0.033 |
| 3 | C1-C2-P4-C5 -112°; C2-P4-C5-O6 -55°; P4-C5-O6-C7 -83°; C5-O6-C7-C8 178° | 0.053 |
| 4 | C1-C2-P4-C5 -106°; C2-P4-C5-O6 -169°; P4-C5-O6-C7 89°; C5-O6-C7-C8 -179° | 0.111 |
| 5 | C1-C2-P4-C5 113°; C2-P4-C5-O6 93°; P4-C5-O6-C7 85°; C5-O6-C7-C8 -177° | 0.114 |

C=C(C)[P@H]CSC:

| conformer | shape | relative energy (eV) |
| --- | --- | --- |
| 1 | C1-C2-P4-C5 123°; C2-P4-C5-S6 -49°; P4-C5-S6-C7 -178° | 0.000 |
| 2 | C1-C2-P4-C5 -119°; C2-P4-C5-S6 -174°; P4-C5-S6-C7 -72° | 0.015 |
| 3 | C1-C2-P4-C5 109°; C2-P4-C5-S6 -171°; P4-C5-S6-C7 -73° | 0.037 |
| 4 | C1-C2-P4-C5 110°; C2-P4-C5-S6 88°; P4-C5-S6-C7 70° | 0.042 |
| 5 | C1-C2-P4-C5 113°; C2-P4-C5-S6 -166°; P4-C5-S6-C7 -178° | 0.088 |

C=C(C)[P@H]C[N+](=O)[O-]:

| conformer | shape | relative energy (eV) |
| --- | --- | --- |
| 1 | C1-C2-P4-C5 110°; C2-P4-C5-N6 -45°; P4-C5-N6-O7 -78° | 0.000 |
| 2 | C1-C2-P4-C5 -98°; C2-P4-C5-N6 -47°; P4-C5-N6-O7 102° | 0.029 |
| 3 | C1-C2-P4-C5 -133°; C2-P4-C5-N6 73°; P4-C5-N6-O7 84° | 0.086 |
| 4 | C1-C2-P4-C5 109°; C2-P4-C5-N6 104°; P4-C5-N6-O7 -87° | 0.124 |
| 5 | C1-C2-P4-C5 106°; C2-P4-C5-N6 173°; P4-C5-N6-O7 -111° | 0.141 |

C=C(C)[P@H]Cc1ccc(C#N)cc1:

| conformer | shape | relative energy (eV) |
| --- | --- | --- |
| 1 | C1-C2-P4-C5 -90°; C2-P4-C5-C6 -46°; P4-C5-C6-C7 -82° | 0.000 |
| 2 | C1-C2-P4-C5 105°; C2-P4-C5-C6 -53°; P4-C5-C6-C7 95° | 0.012 |
| 3 | C1-C2-P4-C5 -114°; C2-P4-C5-C6 72°; P4-C5-C6-C7 79° | 0.017 |
| 4 | C1-C2-P4-C5 89°; C2-P4-C5-C6 66°; P4-C5-C6-C7 -107° | 0.056 |
| 5 | C1-C2-P4-C5 112°; C2-P4-C5-C6 -166°; P4-C5-C6-C7 -83° | 0.062 |